# Bonds broken and formed (calculated, isolated molecules, 298.15 K, bond dissociation enthalpies in kcal/mol, ±0.6 kcal/mol)

CC(=O)c1ccc(N)cc1Cl + N -> CC(N)=O + Nc1cccc(Cl)c1: ΔH -8.7 kcal/mol
  broken: C-C in CC(=O)c1ccc(N)cc1Cl 97.6, N-H in N 107.2
  formed: C-N in CC(N)=O 98.0, C-H in Nc1cccc(Cl)c1 115.5

CC(C)(C)c1cc(C=O)ccc1S + O -> CO + CC(C)c1cc(C=O)ccc1S: ΔH 13.2 kcal/mol
  broken: C-C in CC(C)(C)c1cc(C=O)ccc1S 75.9, O-H in O 118.6
  formed: C-O in CO 91.8, C-H in CC(C)c1cc(C=O)ccc1S 89.5